Calculated geometry (gas phase, Å, at the energy minimum)

36
C15H15BrN2O2S
S 2.574 1.069 0.115
C 1.988 -2.759 -2.408
N 0.247 2.196 0.578
H 2.543 -3.675 -2.261
C 0.831 -2.765 -3.179
C -0.908 2.429 1.354
C -1.707 1.199 1.619
H 0.479 -3.683 -3.627
H 0.813 3.035 0.509
H 1.775 1.652 -1.859
H 1.403 1.265 2.091
C 2.458 -1.583 -1.835
C -3.219 -1.076 2.139
H -3.800 -1.964 2.344
H -3.467 2.301 2.154
H -1.499 3.232 0.930
O 3.072 2.406 0.162
H -0.766 -1.568 -3.976
C 0.133 -1.578 -3.376
C -1.129 -0.059 1.468
O 3.332 -0.045 0.571
C -1.899 -1.193 1.733
H 0.023 0.519 -2.916
C -3.794 0.185 2.282
C 1.739 -0.405 -2.016
H -1.451 -2.172 1.618
N 2.187 0.823 -1.456
Br -0.430 3.240 3.176
H 0.241 -0.542 -0.073
H -4.824 0.282 2.595
H 0.809 -0.985 1.528
C 0.284 -0.214 0.967
C 1.054 1.091 1.064
C 0.579 -0.401 -2.789
C -3.037 1.316 2.026
H 3.363 -1.573 -1.249

Structure: O=S(=O)(Nc1ccccc1)[C@@H]1Cc2ccccc2[C@@H](Br)N1

24
C11H10ClNO
C 0.909 -0.464 -1.796
H -0.703 -2.352 -0.684
H 3.303 -0.267 1.507
C -3.132 -0.024 -0.429
C 1.290 0.525 3.891
H -2.989 2.010 -1.085
C -1.198 -1.394 -0.774
O 3.162 -0.148 -1.054
C -0.517 -0.320 -1.347
C -2.480 1.062 -1.000
C 1.854 0.504 2.827
C -2.502 -1.255 -0.314
H 1.113 -1.486 -2.115
N 1.550 0.170 0.484
C 1.979 -0.130 -0.762
H 2.985 1.445 1.329
H -0.665 1.749 -1.898
C 2.512 0.481 1.525
H 0.804 0.544 4.835
H 1.114 0.177 -2.654
C -1.176 0.905 -1.454
H 0.568 0.194 0.695
H -3.027 -2.090 0.128
Cl -4.753 0.163 0.145

Structure: C#CCNC(=O)Cc1ccc(Cl)cc1

26
C9H16O
C -2.103 -1.100 0.756
H 3.505 -0.339 1.154
H -2.033 -1.216 -1.383
H 0.471 -0.141 -2.472
C 2.547 0.125 1.327
H -0.615 1.190 -2.904
O -3.247 -0.257 0.827
H 1.962 1.623 -1.521
H 0.558 2.684 -1.280
H 2.591 1.129 1.725
C 1.409 -0.752 1.779
H 1.661 -0.895 -0.402
H 0.268 1.525 0.879
H -1.465 -0.792 1.582
H 0.706 -0.324 2.480
C -1.356 -0.962 -0.560
C 0.900 1.650 -1.280
H -2.386 -2.142 0.925
H 1.602 -1.805 1.916
C 0.463 0.901 0.004
C -0.799 0.428 -0.781
H -3.866 -0.542 0.153
C 1.420 -0.191 0.386
H -1.593 1.161 -0.635
H -0.550 -1.700 -0.583
C -0.048 0.741 -2.092

Structure: OCC[C@@H]1CC[C@@H]1C1CC1